Computed acidities (isolated molecules, 298.15 K, ±0.6 kcal/mol)

**CS(=O)(=O)C1CCN(F)CC1**

| ion formed | atom | deprotonation enthalpy (kcal/mol) |
| --- | --- | --- |
| [CH2-]S(=O)(=O)C1CCN(F)CC1 | C | 359.4 |
| CS(=O)(=O)[C-]1CCN(F)CC1 | C | 361.1 |

**CS(=O)(=O)C1CCN(S)CC1**

| ion formed | atom | deprotonation enthalpy (kcal/mol) |
| --- | --- | --- |
| CS(=O)(=O)C1CCN([S-])CC1 | S | 344.6 |
| [CH2-]S(=O)(=O)C1CCN(S)CC1 | C | 361.6 |
| CS(=O)(=O)[C-]1CCN(S)CC1 | C | 363.2 |

**CS(=O)(=O)C1CCN([N+](=O)[O-])CC1**

| ion formed | atom | deprotonation enthalpy (kcal/mol) |
| --- | --- | --- |
| [CH2-]S(=O)(=O)C1CCN([N+](=O)[O-])CC1 | C | 355.4 |
| CS(=O)(=O)[C-]1CCN([N+](=O)[O-])CC1 | C | 355.7 |

**CS(=O)(=O)N1CCC(C(=O)O)CC1**

| ion formed | atom | deprotonation enthalpy (kcal/mol) |
| --- | --- | --- |
| CS(=O)(=O)N1CCC(C(=O)[O-])CC1 | O | 332.9 |
| CS(=O)(=O)N1CC[C-](C(=O)O)CC1 | C | 357.3 |
| [CH2-]S(=O)(=O)N1CCC(C(=O)O)CC1 | C | 362.9 |

**CS(=O)(=O)N1CCC(C(F)(F)F)CC1**

| ion formed | atom | deprotonation enthalpy (kcal/mol) |
| --- | --- | --- |
| [CH2-]S(=O)(=O)N1CCC(C(F)(F)F)CC1 | C | 360.6 |

**CS(=O)(=O)N1CCC(C(N)=O)CC1**

| ion formed | atom | deprotonation enthalpy (kcal/mol) |
| --- | --- | --- |
| CS(=O)(=O)N1CCC(C([NH-])=O)CC1 | N | 350.9 |
| [CH2-]S(=O)(=O)N1CCC(C(N)=O)CC1 | C | 360.9 |
| CS(=O)(=O)N1CC[C-](C(N)=O)CC1 | C | 364.0 |